**Conformers (calculated, gas phase, atoms numbered as in the SMILES, hydrogens last, from a machine-learned potential, ±0.4 kJ/mol)**

COCC(=N)COC(F)(F)F

conformer  shape                                                                                                                       ΔE (kJ/mol)
1          C1-O2-C3-C4 177°; O2-C3-C4-N5 -5°; C3-C4-C6-O7 40°; C4-C6-O7-C8 -167°; C6-O7-C8-F9 -177°; hydrogen bond N5-H···O2 2.16 Å    0.00
2          C1-O2-C3-C4 179°; O2-C3-C4-N5 146°; C3-C4-C6-O7 -175°; C4-C6-O7-C8 -178°; C6-O7-C8-F9 180°; hydrogen bond N5-H···O7 2.18 Å  1.07
3          C1-O2-C3-C4 177°; O2-C3-C4-N5 -4°; C3-C4-C6-O7 34°; C4-C6-O7-C8 88°; C6-O7-C8-F9 -56°; hydrogen bond N5-H···O2 2.17 Å       1.42
4          C1-O2-C3-C4 -73°; O2-C3-C4-N5 136°; C3-C4-C6-O7 -177°; C4-C6-O7-C8 -172°; C6-O7-C8-F9 -59°; hydrogen bond N5-H···O7 2.19 Å  2.18
5          C1-O2-C3-C4 83°; O2-C3-C4-N5 11°; C3-C4-C6-O7 -39°; C4-C6-O7-C8 173°; C6-O7-C8-F9 59°; hydrogen bond N5-H···O2 2.25 Å       2.86

COCC(=N)Cc1ccc(C(F)(F)F)cc1

conformer  shape                                                                                                                      ΔE (kJ/mol)
1          C1-O2-C3-C4 178°; O2-C3-C4-N5 2°; C3-C4-C6-C7 75°; C4-C6-C7-C8 62°; C9-C10-C11-F12 -38°; hydrogen bond N5-H···O2 2.17 Å    0.00
2          C1-O2-C3-C4 176°; O2-C3-C4-N5 0°; C3-C4-C6-C7 69°; C4-C6-C7-C8 61°; C9-C10-C11-F12 151°; hydrogen bond N5-H···O2 2.16 Å    0.13
3          C1-O2-C3-C4 82°; O2-C3-C4-N5 13°; C3-C4-C6-C7 76°; C4-C6-C7-C8 61°; C9-C10-C11-F12 31°; hydrogen bond N5-H···O2 2.26 Å     0.24
4          C1-O2-C3-C4 -82°; O2-C3-C4-N5 -11°; C3-C4-C6-C7 63°; C4-C6-C7-C8 63°; C9-C10-C11-F12 -88°; hydrogen bond N5-H···O2 2.25 Å  3.19
5          C1-O2-C3-C4 -82°; O2-C3-C4-N5 -11°; C3-C4-C6-C7 63°; C4-C6-C7-C8 64°; C9-C10-C11-F12 92°; hydrogen bond N5-H···O2 2.25 Å   3.21

COCC(=N)Cc1ccc([N+](=O)[O-])cc1

conformer  shape                                                                                                                         ΔE (kJ/mol)
1          C1-O2-C3-C4 -178°; O2-C3-C4-N5 -3°; C3-C4-C6-C7 -73°; C4-C6-C7-C8 -57°; C9-C10-N11-O12 -179°; hydrogen bond N5-H···O2 2.17 Å  0.00
2          C1-O2-C3-C4 82°; O2-C3-C4-N5 12°; C3-C4-C6-C7 78°; C4-C6-C7-C8 -117°; C9-C10-N11-O12 1°; hydrogen bond N5-H···O2 2.26 Å       0.49
3          C1-O2-C3-C4 -83°; O2-C3-C4-N5 -11°; C3-C4-C6-C7 64°; C4-C6-C7-C8 64°; C9-C10-N11-O12 1°; hydrogen bond N5-H···O2 2.25 Å       3.45

COCC(=N)Cc1ccco1

conformer  shape                                                                                                   ΔE (kJ/mol)
1          C1-O2-C3-C4 180°; O2-C3-C4-N5 -2°; C3-C4-C6-C7 56°; C4-C6-C7-C8 90°; hydrogen bond N5-H···O2 2.16 Å     0.00
2          C1-O2-C3-C4 175°; O2-C3-C4-N5 -5°; C3-C4-C6-C7 42°; C4-C6-C7-C8 -117°; hydrogen bond N5-H···O2 2.16 Å   0.26
3          C1-O2-C3-C4 82°; O2-C3-C4-N5 12°; C3-C4-C6-C7 69°; C4-C6-C7-C8 83°; hydrogen bond N5-H···O2 2.26 Å      1.35
4          C1-O2-C3-C4 -82°; O2-C3-C4-N5 -12°; C3-C4-C6-C7 -57°; C4-C6-C7-C8 125°; hydrogen bond N5-H···O2 2.25 Å  1.63